Reaction enthalpies from bond strengths, computed (gas phase, 298.15 K, bond dissociation enthalpies in kJ/mol, ±1.8 kJ/mol)

C=C=CC1CCC1 + [H][H] (hydrogen) -> C=C=C (allene) + C1CCC1 (cyclobutane): ΔH -23.0 kJ/mol
  broken: C-C in C=C=CC1CCC1 338.3, H-H in [H][H] (hydrogen) 435.4
  formed: C-H in C=C=C (allene) 379.1, C-H in C1CCC1 (cyclobutane) 417.6